## Calculated bond strengths (isolated molecules, 298.15 K, some bonds left out, ±2 kJ/mol)

### NS(=O)(=O)c1ncoc1NCOCCC(F)(F)F

bond,radicals formed,bond dissociation enthalpy (kJ/mol)
C-N,[NH]c1ocnc1S(N)(=O)=O + [CH2]OCCC(F)(F)F,300.2
N-S,[NH2] + O=[S](=O)c1ncoc1NCOCCC(F)(F)F,331.0
C-O,[CH2]Nc1ocnc1S(N)(=O)=O + [O]CCC(F)(F)F,344.3
C-O,NS(=O)(=O)c1ncoc1NC[O] + [CH2]CC(F)(F)F,363.5
N-H,NS(=O)(=O)c1ncoc1[N]COCCC(F)(F)F + [H],377.5
C-C,[CH2]OCNc1ocnc1S(N)(=O)=O + [CH2]C(F)(F)F,379.3
C-H,NS(=O)(=O)c1ncoc1NCO[CH]CC(F)(F)F + [H],392.2
C-S,N[S](=O)=O + FC(F)(F)CCOCNc1[c]nco1,400.9
C-H,NS(=O)(=O)c1ncoc1N[CH]OCCC(F)(F)F + [H],406.9
C-C,[CH2]COCNc1ocnc1S(N)(=O)=O + F[C](F)F,427.4
C-H,NS(=O)(=O)c1ncoc1NCOC[CH]C(F)(F)F + [H],430.7
N-H,[NH]S(=O)(=O)c1ncoc1NCOCCC(F)(F)F + [H],449.1
C-N,NS(=O)(=O)c1[c]ocn1 + [NH]COCCC(F)(F)F,494.4
C-H,NS(=O)(=O)c1n[c]oc1NCOCCC(F)(F)F + [H],500.1
C-F,NS(=O)(=O)c1ncoc1NCOCC[C](F)F + [F],533.6

### NS(=O)(=O)c1ncsn1

bond,radicals formed,bond dissociation enthalpy (kJ/mol)
C-S,N[S](=O)=O + [c]1ncsn1,332.7
N-S,[NH2] + O=[S](=O)c1ncsn1,335.1
N-H,[NH]S(=O)(=O)c1ncsn1 + [H],454.5
C-H,NS(=O)(=O)c1n[c]sn1 + [H],474.6

### NS(=O)(=O)c1nn[nH]n1

bond,radicals formed,bond dissociation enthalpy (kJ/mol)
N-S,[NH2] + O=[S](=O)c1nn[nH]n1,343.6
C-S,N[S](=O)=O + [c]1nn[nH]n1,357.7
N-H,[NH]S(=O)(=O)c1nn[nH]n1 + [H],456.7
N-H,NS(=O)(=O)C1=N[N]N=N1 + [H],480.2

### NS(=O)(=O)c1nnc[nH]1

bond,radicals formed,bond dissociation enthalpy (kJ/mol)
N-S,[NH2] + O=[S](=O)c1nnc[nH]1,338.6
C-S,N[S](=O)=O + [c]1nnc[nH]1,364.3
N-H,NS(=O)(=O)C1=NN=C[N]1 + [H],450.5
N-H,[NH]S(=O)(=O)c1nnc[nH]1 + [H],456.1
C-H,NS(=O)(=O)c1nn[c][nH]1 + [H],499.8

### NS(=O)(=O)c1nncn1C=O

bond,radicals formed,bond dissociation enthalpy (kJ/mol)
N-S,[NH2] + O=Cn1cnnc1[S](=O)=O,349.5
C-S,N[S](=O)=O + O=Cn1[c]nnc1,360.3
C-N,NS(=O)(=O)C1=NN=C[N]1 + [CH]=O,384.3
C-H,NS(=O)(=O)c1nncn1[C]=O + [H],412.8
N-H,[NH]S(=O)(=O)c1nncn1C=O + [H],459.4
C-H,NS(=O)(=O)c1nn[c]n1C=O + [H],504.3

### NS(=O)(=O)c1nnnc2ccncc12

bond,radicals formed,bond dissociation enthalpy (kJ/mol)
N-S,[NH2] + O=[S](=O)c1nnnc2ccncc12,343.0
C-H,NS(=O)(=O)c1nnnc2ccn[c]c12 + [H],454.2
N-H,[NH]S(=O)(=O)c1nnnc2ccncc12 + [H],455.6
C-H,NS(=O)(=O)c1nnnc2c[c]ncc12 + [H],456.9
C-H,NS(=O)(=O)c1nnnc2[c]cncc12 + [H],486.5